Bonds broken and formed, computed (isolated molecules, 298.15 K, bond dissociation enthalpies in kcal/mol, ±0.5 kcal/mol)

CC=C=CCOC + ammonia (N) → methylamine (CN) + C=C=CCOC: ΔH 12.6 kcal/mol
  broken: C-C in CC=C=CCOC 80.1, N-H in ammonia (N) 107.2
  formed: C-N in methylamine (CN) 84.2, C-H in C=C=CCOC 90.5